## Computed proton affinities (isolated molecules, 298.15 K, ±2 kJ/mol)

### C=CCCC#CN

{"ion_formed": "C=CCCC#C[NH3+]", "atom": "N", "proton_affinity_kj_per_mol": 832}

### COC(Cc1ccc([N+](=O)[O-])cc1)OC

{"ion_formed": "COC(Cc1ccc([N+](=O)[O-])cc1)[OH+]C", "atom": "O", "proton_affinity_kj_per_mol": 818}

### C=CCCCC#N

{"ion_formed": "C=CCCCC#[NH+]", "atom": "N", "proton_affinity_kj_per_mol": 806}

### COc1ccc2c(C(C)(C)C)c[nH]c2c1

{"ion_formed": "C[OH+]c1ccc2c(C(C)(C)C)c[nH]c2c1", "atom": "O", "proton_affinity_kj_per_mol": 816}